Proton affinities (computed, isolated molecules, 298.15 K, machine-learned potential, ±0.5 kcal/mol)

**CC(=O)NCC=CC1CC1**

ion formed: atom; proton affinity (kcal/mol)
- CC(=[OH+])NCC=CC1CC1: O; 220.0

**CC(=O)NCC=CC=O**

- CC(=[OH+])NCC=CC=O: O; 216.7

**CC(=O)NCC=CCc1ccccc1**

- CC(=[OH+])NCC=CCc1ccccc1: O; 222.3

**CC(=O)NCC=CCl**

- CC(=[OH+])NCC=CCl: O; 214.1